Computed reaction thermochemistry (isolated molecules, 298.15 K, machine-learned potential, ±3 kJ/mol):

reaction: reaction enthalpy (kJ/mol)
c1ccc(-n2cccc2)cc1 + chlorine, ClCl → Clc1cccc(-n2cccc2)c1 + hydrogen chloride, Cl: -121
c1ccc(-n2cccc2)cc1 + nitric acid, O[N+](=O)[O-] → O=[N+]([O-])c1ccc(-n2cccc2)cc1 + water, O: -127
c1ccc(On2cccc2)cc1 + nitric acid, O[N+](=O)[O-] → O=[N+]([O-])c1cccc(On2cccc2)c1 + water, O: -123
c1ccc(On2cccc2)cc1 + chlorine, ClCl → Clc1cccc(On2cccc2)c1 + hydrogen chloride, Cl: -121
c1coc(-n2cccc2)c1 + nitric acid, O[N+](=O)[O-] → O=[N+]([O-])c1ccc(-n2cccc2)o1 + water, O: -108
c1coc(-n2cccc2)c1 + chlorine, ClCl → Clc1cccn1-c1ccco1 + hydrogen chloride, Cl: -104
BrC1CCN(Br)CC1 + chlorine, ClCl → ClC1(Br)CCN(Br)CC1 + hydrogen chloride, Cl: -117
BrC1CCN(Br)CC1 + ammonia, N → NC1CCN(Br)CC1 + hydrogen bromide, Br: 20